Conformers, computed (gas phase, atoms numbered as in the SMILES, hydrogens last, from a machine-learned potential, ±0.004 eV)

ONc1ccc2nnoc2c1

{"conformer": "1", "shape": "H12-O1-N2-C3 -122°; O1-N2-C3-C4 -162°", "energy_above_the_lowest_ev": 0.000}
{"conformer": "2", "shape": "H12-O1-N2-C3 123°; O1-N2-C3-C4 -30°", "energy_above_the_lowest_ev": 0.035}

ONc1cccc([C@@H](CF)CCS[C@@H]2CCCO2)c1

{"conformer": "1", "shape": "H20-O1-N2-C3 -120°; O1-N2-C3-C4 -156°; C6-C7-C8-C9 -65°; C7-C8-C9-F10 -175°; C7-C8-C11-C12 55°", "energy_above_the_lowest_ev": 0.000}
{"conformer": "2", "shape": "H20-O1-N2-C3 118°; O1-N2-C3-C4 158°; C6-C7-C8-C9 -24°; C7-C8-C9-F10 76°; C7-C8-C11-C12 175°", "energy_above_the_lowest_ev": 0.017}
{"conformer": "3", "shape": "H20-O1-N2-C3 -123°; O1-N2-C3-C4 -158°; C6-C7-C8-C9 -69°; C7-C8-C9-F10 -175°; C7-C8-C11-C12 61°", "energy_above_the_lowest_ev": 0.072}
{"conformer": "4", "shape": "H20-O1-N2-C3 -123°; O1-N2-C3-C4 28°; C6-C7-C8-C9 112°; C7-C8-C9-F10 69°; C7-C8-C11-C12 59°", "energy_above_the_lowest_ev": 0.084}
{"conformer": "5", "shape": "H20-O1-N2-C3 122°; O1-N2-C3-C4 -28°; C6-C7-C8-C9 -52°; C7-C8-C9-F10 73°; C7-C8-C11-C12 70°", "energy_above_the_lowest_ev": 0.142}

ONc1cccc([C@@H](CF)CCS[C@H]2CCCO2)c1

{"conformer": "1", "shape": "H20-O1-N2-C3 -125°; O1-N2-C3-C4 39°; C6-C7-C8-C9 -42°; C7-C8-C9-F10 75°; C7-C8-C11-C12 60°", "energy_above_the_lowest_ev": 0.000}
{"conformer": "2", "shape": "H20-O1-N2-C3 -122°; O1-N2-C3-C4 -158°; C6-C7-C8-C9 -64°; C7-C8-C9-F10 -61°; C7-C8-C11-C12 62°", "energy_above_the_lowest_ev": 0.009}
{"conformer": "3", "shape": "H20-O1-N2-C3 124°; O1-N2-C3-C4 -28°; C6-C7-C8-C9 118°; C7-C8-C9-F10 -174°; C7-C8-C11-C12 65°", "energy_above_the_lowest_ev": 0.010}
{"conformer": "4", "shape": "H20-O1-N2-C3 -123°; O1-N2-C3-C4 26°; C6-C7-C8-C9 115°; C7-C8-C9-F10 -61°; C7-C8-C11-C12 61°", "energy_above_the_lowest_ev": 0.016}
{"conformer": "5", "shape": "H20-O1-N2-C3 123°; O1-N2-C3-C4 -29°; C6-C7-C8-C9 118°; C7-C8-C9-F10 69°; C7-C8-C11-C12 53°", "energy_above_the_lowest_ev": 0.047}

ONc1cccc(C(F)(F)F)c1

{"conformer": "1", "shape": "H13-O1-N2-C3 122°; O1-N2-C3-C4 160°; C6-C7-C8-F9 30°", "energy_above_the_lowest_ev": 0.000}
{"conformer": "2", "shape": "H13-O1-N2-C3 -123°; O1-N2-C3-C4 24°; C6-C7-C8-F9 -29°", "energy_above_the_lowest_ev": 0.002}
{"conformer": "3", "shape": "H13-O1-N2-C3 55°; O1-N2-C3-C4 27°; C6-C7-C8-F9 91°", "energy_above_the_lowest_ev": 0.118}

ONc1cccc(Cl)c1O

{"conformer": "1", "shape": "H11-O1-N2-C3 124°; O1-N2-C3-C4 -29°; C7-C9-O10-H16 2°", "energy_above_the_lowest_ev": 0.000}
{"conformer": "2", "shape": "H11-O1-N2-C3 100°; O1-N2-C3-C4 120°; C7-C9-O10-H16 1°", "energy_above_the_lowest_ev": 0.094}
{"conformer": "3", "shape": "H11-O1-N2-C3 55°; O1-N2-C3-C4 30°; C7-C9-O10-H16 -1°", "energy_above_the_lowest_ev": 0.106}
{"conformer": "4", "shape": "H11-O1-N2-C3 120°; O1-N2-C3-C4 68°; C7-C9-O10-H16 176°", "energy_above_the_lowest_ev": 0.136}
{"conformer": "5", "shape": "H11-O1-N2-C3 148°; O1-N2-C3-C4 133°; C7-C9-O10-H16 -161°; hydrogen bond O10-H···O1 1.91 Å", "energy_above_the_lowest_ev": 0.153}

ONc1cccc(Cl)n1

{"conformer": "1", "shape": "H10-O1-N2-C3 124°; O1-N2-C3-C4 -30°", "energy_above_the_lowest_ev": 0.000}
{"conformer": "2", "shape": "H10-O1-N2-C3 9°; O1-N2-C3-C4 168°; hydrogen bond O1-H···N9 1.92 Å", "energy_above_the_lowest_ev": 0.072}
{"conformer": "3", "shape": "H10-O1-N2-C3 60°; O1-N2-C3-C4 28°", "energy_above_the_lowest_ev": 0.116}